**Electron affinities of radicals, calculated (isolated molecules, 298.15 K, ±2 kJ/mol)**

radical: anion; electron affinity (kJ/mol)
- C=C([SiH3])C=C[CH]C(=O)O: C=C([SiH3])C=C[CH-]C(=O)O; 199
- C=C([SiH3])C=CCC([O])=O: C=C([SiH3])C=CCC(=O)[O-]; 351